Computed geometry (gas phase, Å, at the energy minimum)

**CC[C@@](CN)([C@@H]1CCC[C@H]1CCCc1ccccc1)[C@@H](C)C(=O)O, C21H33NO2**

Rotational constants (GHz): 0.314, 0.201, 0.145

57
C21H33NO2
H -1.34 0.67 -1.90
C 0.76 -0.89 -1.04
C -0.29 2.13 2.61
H -0.61 -1.49 1.03
H -3.03 -0.50 2.62
C 4.09 1.83 2.28
N -2.87 -0.66 -2.33
H 0.59 4.04 2.17
C -1.27 0.55 0.80
C 3.59 1.63 -0.06
H 1.68 0.91 -3.52
H -2.07 -2.94 -1.22
C -0.77 -1.24 -1.07
C 0.53 3.06 1.70
H -0.88 0.09 2.86
H 0.56 0.29 1.90
C -0.60 -3.25 -2.74
H 3.88 1.34 -1.07
C 2.33 2.17 0.16
C -2.73 -1.45 0.69
C 1.65 -1.95 -0.39
C -1.01 -2.74 -1.36
H -3.26 0.01 -2.98
H 2.65 -1.54 -0.23
H -2.88 1.78 1.64
H 1.65 2.30 -0.67
C 1.37 -0.53 -2.38
H 0.03 3.20 0.75
H -0.50 -3.32 -0.60
H -2.71 -2.43 1.16
H -0.82 1.18 0.02
C 2.82 2.36 2.50
C -1.44 -0.38 -2.16
H 1.26 -2.25 0.58
H -0.82 -4.31 -2.82
H 1.74 -2.82 -1.02
C -3.34 -0.37 1.58
C -2.74 0.91 1.01
H -0.89 -0.53 -3.09
H 0.84 0.03 -0.45
H -1.27 2.58 2.77
O 1.93 -1.28 -3.14
C -0.44 0.71 2.08
H -1.16 -2.75 -3.54
H 5.45 1.03 0.82
C -1.29 -0.95 0.37
C 1.92 2.53 1.45
H -3.00 -1.57 -2.75
H -3.21 1.11 0.04
O 1.27 0.79 -2.65
H 0.19 2.09 3.59
C 4.47 1.45 0.99
H 4.77 1.70 3.11
H 0.45 -3.10 -2.94
H -4.43 -0.38 1.56
H 2.53 2.65 3.50
H -3.31 -1.51 -0.22

**CC[C@@H](CN)[C@@]12CC[C@H]1COCN2, C10H20N2O**

Rotational constants (GHz): 1.046, 0.686, 0.621

33
C10H20N2O
C -0.07 -2.06 -1.38
C -0.65 0.51 -0.08
N 0.60 -0.70 1.72
H 2.44 -1.71 1.70
H -0.41 -1.36 -2.14
C 0.03 -0.81 0.38
C 2.33 -0.72 -0.74
H 3.18 -1.37 -0.98
H 0.27 0.13 2.19
C 1.07 -1.50 -0.51
O 2.61 -0.04 0.51
H 1.37 2.58 -1.78
H -2.17 -0.07 1.35
H -1.14 0.31 -1.03
C -1.76 0.85 0.93
H 0.07 -3.04 -1.82
H 2.23 0.06 -1.49
H -1.33 1.41 1.77
C -0.94 -1.96 -0.08
H -0.81 -2.85 0.54
H -0.09 2.07 -2.28
H -3.38 1.10 -0.48
H -2.51 2.59 -0.14
C -2.88 1.67 0.31
C 0.24 1.74 -0.29
H -1.99 -1.72 -0.18
H 2.44 -0.14 2.52
H 1.13 1.67 0.34
C 2.06 -0.69 1.65
H -0.32 2.63 0.02
H 1.35 -2.37 0.09
H -3.63 1.94 1.05
N 0.69 1.83 -1.68